## Electron affinities of radicals, computed (gas phase, 298.15 K, ±2 kJ/mol)

radical: anion; electron affinity (kJ/mol)
- CO[C]1CC(S(C)(=O)=O)CCC1=O: CO[C-]1CC(S(C)(=O)=O)CCC1=O; 172.7
- COC1CC(S(C)(=O)=O)C[CH]C1=O: COC1CC(S(C)(=O)=O)C[CH-]C1=O; 215.6
- COC1C[C](S(C)(=O)=O)CCC1=O: COC1C[C-](S(C)(=O)=O)CCC1=O; 215.7
- [CH2]S(=O)(=O)C1CCC(=O)C(OC)C1: [CH2-]S(=O)(=O)C1CCC(=O)C(OC)C1; 250.6